Conformers, calculated (isolated molecules, atoms numbered as in the SMILES, hydrogens last, machine-learned potential, ±0.004 eV):

**CC(C)(C)C[C@H](N)CCc1ccccc1**

conformer	shape	energy above the lowest (eV)
1	C1-C2-C5-C6 -68°; C2-C5-C6-N7 -90°; C5-C6-N7-H28 -62°; C5-C6-C8-C9 -174°; C6-C8-C9-C10 63°	0.000
2	C1-C2-C5-C6 174°; C2-C5-C6-N7 -90°; C5-C6-N7-H28 53°; C5-C6-C8-C9 179°; C6-C8-C9-C10 178°	0.035
3	C1-C2-C5-C6 -45°; C2-C5-C6-N7 -64°; C5-C6-N7-H28 68°; C5-C6-C8-C9 -174°; C6-C8-C9-C10 59°	0.035
4	C1-C2-C5-C6 -44°; C2-C5-C6-N7 -62°; C5-C6-N7-H28 -61°; C5-C6-C8-C9 -177°; C6-C8-C9-C10 173°	0.044
5	C1-C2-C5-C6 51°; C2-C5-C6-N7 -87°; C5-C6-N7-H28 -64°; C5-C6-C8-C9 -69°; C6-C8-C9-C10 -58°	0.050

**N#CCc1ccc(CO)s1**

conformer	shape	energy above the lowest (eV)
1	C2-C3-C4-C5 109°; C6-C7-C8-O9 -128°; C7-C8-O9-H17 54°	0.000
2	C2-C3-C4-C5 -115°; C6-C7-C8-O9 -125°; C7-C8-O9-H17 56°	0.002
3	C2-C3-C4-C5 -118°; C6-C7-C8-O9 2°; C7-C8-O9-H17 -180°	0.075

**O=C(O)C[C@H]1O[C@H]1B(O)O**

conformer	shape	energy above the lowest (eV)
1	O1-C2-O3-H11 1°; O1-C2-C4-C5 -124°; C2-C4-C5-O6 69°; O6-C7-B8-O9 -177°; C7-B8-O9-H16 179°; hydrogen bond O10-H···O6 2.29 Å	0.000
2	O1-C2-O3-H11 1°; O1-C2-C4-C5 -78°; C2-C4-C5-O6 -160°; O6-C7-B8-O9 2°; C7-B8-O9-H16 -4°; hydrogen bond O9-H···O6 2.28 Å	0.012
3	O1-C2-O3-H11 -1°; O1-C2-C4-C5 126°; C2-C4-C5-O6 -160°; O6-C7-B8-O9 0°; C7-B8-O9-H16 -3°; hydrogen bond O9-H···O6 2.28 Å	0.016

**O=C(O)C[C@H]1O[C@@H]1B(O)O**

conformer	shape	energy above the lowest (eV)
1	O1-C2-O3-H11 0°; O1-C2-C4-C5 -143°; C2-C4-C5-O6 77°; O6-C7-B8-O9 -7°; C7-B8-O9-H16 5°; hydrogen bond O9-H···O6 2.25 Å	0.000
2	O1-C2-O3-H11 1°; O1-C2-C4-C5 -81°; C2-C4-C5-O6 -161°; O6-C7-B8-O9 174°; C7-B8-O9-H16 179°; hydrogen bond O10-H···O6 2.26 Å	0.009
3	O1-C2-O3-H11 1°; O1-C2-C4-C5 -87°; C2-C4-C5-O6 -158°; O6-C7-B8-O9 175°; C7-B8-O9-H16 179°; hydrogen bond O10-H···O6 2.26 Å	0.010
4	O1-C2-O3-H11 0°; O1-C2-C4-C5 88°; C2-C4-C5-O6 -151°; O6-C7-B8-O9 178°; C7-B8-O9-H16 0°; hydrogen bond O10-H···O6 2.27 Å	0.097

**CC#C[C@H](C=O)CC1CCC1**

conformer	shape	energy above the lowest (eV)
1	C3-C4-C5-O6 -134°; C3-C4-C7-C8 -63°; C4-C7-C8-C9 -67°	0.000
2	C3-C4-C5-O6 -137°; C3-C4-C7-C8 -65°; C4-C7-C8-C9 -173°	0.001
3	C3-C4-C5-O6 133°; C3-C4-C7-C8 -173°; C4-C7-C8-C9 66°	0.013
4	C3-C4-C5-O6 -135°; C3-C4-C7-C8 -66°; C4-C7-C8-C9 178°	0.023
5	C3-C4-C5-O6 165°; C3-C4-C7-C8 58°; C4-C7-C8-C9 71°	0.031

**C#C[C@H]1CC[C@H](C(C)(C)C)[C@H](Br)C1**

conformer	shape	energy above the lowest (eV)
1	C5-C6-C7-C8 -42°; C2 on C3 equatorial; C7 on C6 equatorial; Br12 on C11 axial	0.000
2	C5-C6-C7-C8 -65°	0.291